Deprotonation enthalpies (calculated, gas phase, 298.15 K, machine-learned potential, ±0.5 kcal/mol)

CC(=O)NC(=O)C(=O)C1CCC1

ion formed	atom	deprotonation enthalpy (kcal/mol)
CC(=O)[N-]C(=O)C(=O)C1CCC1	N	340.3
CC(=O)NC(=O)C(=O)[C-]1CCC1	C	344.3
[CH2-]C(=O)NC(=O)C(=O)C1CCC1	C	355.1

Oc1cc2ccccc2[nH]1

ion formed	atom	deprotonation enthalpy (kcal/mol)
[O-]c1cc2ccccc2[nH]1	O	335.4
Oc1cc2ccccc2[n-]1	N	342.0

CCc1cccc(NC(=O)CCO)c1

ion formed	atom	deprotonation enthalpy (kcal/mol)
CCc1cccc([N-]C(=O)CCO)c1	N	341.2
CCc1cccc(NC(=O)[CH-]CO)c1	C	360.4

Nc1ncc(Br)nn1

ion formed	atom	deprotonation enthalpy (kcal/mol)
[NH-]c1ncc(Br)nn1	N	347.3

CC(=O)OC1COC(C(N)=O)C1

ion formed	atom	deprotonation enthalpy (kcal/mol)
CC(=O)OC1COC(C([NH-])=O)C1	N	357.0
[CH2-]C(=O)OC1COC(C(N)=O)C1	C	361.2
CC(=O)OC1CO[C-](C(N)=O)C1	C	375.2

Sc1ccc2c(Cc3ccccc3)c[nH]c2c1

ion formed	atom	deprotonation enthalpy (kcal/mol)
[S-]c1ccc2c(Cc3ccccc3)c[nH]c2c1	S	340.4
Sc1ccc2c(Cc3ccccc3)c[n-]c2c1	N	342.2

CC(=O)C=CC=O

ion formed	atom	deprotonation enthalpy (kcal/mol)
[CH2-]C(=O)C=CC=O	C	350.3